Conformers, calculated (isolated molecules, atoms numbered as in the SMILES, hydrogens last, machine-learned potential, ±0.4 kJ/mol):

COC(=O)c1nc(Br)c(N(CS(=O)(=O)Nc2nnco2)C(F)F)s1

conformer	shape	ΔE (kJ/mol)
1	C1-O2-C3-O4 0°; O2-C3-C5-N6 2°; C7-C9-N10-C11 119°; C9-N10-C11-S12 -80°; N10-C11-S12-O13 -162°	0.0
2	C1-O2-C3-O4 2°; O2-C3-C5-N6 -2°; C7-C9-N10-C11 58°; C9-N10-C11-S12 84°; N10-C11-S12-O13 55°	2.8
3	C1-O2-C3-O4 0°; O2-C3-C5-N6 -3°; C7-C9-N10-C11 70°; C9-N10-C11-S12 79°; N10-C11-S12-O13 -169°	4.9
4	C1-O2-C3-O4 1°; O2-C3-C5-N6 -3°; C7-C9-N10-C11 54°; C9-N10-C11-S12 88°; N10-C11-S12-O13 -171°	6.2
5	C1-O2-C3-O4 -1°; O2-C3-C5-N6 178°; C7-C9-N10-C11 62°; C9-N10-C11-S12 93°; N10-C11-S12-O13 65°	6.7

Oc1cc(S)c2c(S)ccc(Cc3cnccc3C(F)F)c2c1

conformer	shape	ΔE (kJ/mol)
1	H24-O1-C2-C3 180°; C3-C4-S5-H26 -148°; C6-C7-S8-H27 36°; C10-C11-C12-C13 118°; C11-C12-C13-C14 131°	0.0
2	H24-O1-C2-C3 -177°; C3-C4-S5-H26 145°; C6-C7-S8-H27 -35°; C10-C11-C12-C13 110°; C11-C12-C13-C14 -31°	0.2
3	H24-O1-C2-C3 -179°; C3-C4-S5-H26 147°; C6-C7-S8-H27 -36°; C10-C11-C12-C13 -7°; C11-C12-C13-C14 101°	1.8
4	H24-O1-C2-C3 -3°; C3-C4-S5-H26 -145°; C6-C7-S8-H27 42°; C10-C11-C12-C13 4°; C11-C12-C13-C14 -101°	2.8
5	H24-O1-C2-C3 2°; C3-C4-S5-H26 147°; C6-C7-S8-H27 -42°; C10-C11-C12-C13 -107°; C11-C12-C13-C14 25°	3.5

O=C(O)N(c1ccc(F)cc1)c1ccc(F)cc1

conformer	shape	ΔE (kJ/mol)
1	O1-C2-O3-H19 0°; O1-C2-N4-C5 2°; C2-N4-C5-C6 42°; C2-N4-C12-C13 -120°	0.0
2	O1-C2-O3-H19 176°; O1-C2-N4-C5 173°; C2-N4-C5-C6 120°; C2-N4-C12-C13 138°	17.4

OCOC(F)(F)F

conformer	shape	ΔE (kJ/mol)
1	H8-O1-C2-O3 -74°; O1-C2-O3-C4 91°; C2-O3-C4-F5 -51°	0.0
2	H8-O1-C2-O3 67°; O1-C2-O3-C4 88°; C2-O3-C4-F5 -178°	2.6
3	H8-O1-C2-O3 69°; O1-C2-O3-C4 -157°; C2-O3-C4-F5 65°	6.5

O=CB(O)O

conformer	shape	ΔE (kJ/mol)
1	O1-C2-B3-O4 0°; C2-B3-O4-H7 0°; C2-B3-O5-H8 180°	0.0
2	O1-C2-B3-O4 0°; C2-B3-O4-H7 0°; C2-B3-O5-H8 0°	11.5
3	O1-C2-B3-O4 0°; C2-B3-O4-H7 -180°; C2-B3-O5-H8 0°	22.4

CN(C)CC(C)(C)S

conformer	shape	ΔE (kJ/mol)
1	C1-N2-C4-C5 -128°; N2-C4-C5-C6 178°; C4-C5-S8-H23 -55°	0.0
2	C1-N2-C4-C5 -128°; N2-C4-C5-C6 64°; C4-C5-S8-H23 64°	3.6
3	C1-N2-C4-C5 -109°; N2-C4-C5-C6 -175°; C4-C5-S8-H23 -150°	8.2
4	C1-N2-C4-C5 -79°; N2-C4-C5-C6 52°; C4-C5-S8-H23 60°	20.5